**Enthalpies of isomers (computed, isolated molecules, 298.15 K)**

C8H9NO (±1.9 kJ/mol):

isomer: enthalpy above the lowest of these (kJ/mol)
C=Cc1cc(C2CC2)no1: 199.1
C=C/C=C(\CC#N)C(C)=O: 55.0
Oc1ncccc1C1CC1: 0.0

C7H12BrNO (±0.8 kJ/mol):

C=C(CO/C=C/Br)N(C)C: 4.2
C=C(CO/C=C\Br)N(C)C: 0.0